## Bond dissociation enthalpies, computed (isolated molecules, 298.15 K, ±0.5 kcal/mol)

### O=[N+]([O-])CC=NCCO

| bond | radicals formed | bond dissociation enthalpy (kcal/mol) |
| --- | --- | --- |
| O-H | [O]CCN=CC[N+](=O)[O-] + [H] (hydrogen atom) | 106.0 |
| C-H | O=[N+]([O-])C[C]=NCCO + [H] (hydrogen atom) | 98.1 |
| C-O | [CH2]CN=CC[N+](=O)[O-] + [OH] (hydroxyl radical) | 95.8 |
| C-H | O=[N+]([O-])CC=NC[CH]O + [H] (hydrogen atom) | 95.3 |
| C-H | O=[N+]([O-])[CH]C=NCCO + [H] (hydrogen atom) | 89.6 |
| C-C | [CH2][N+](=O)[O-] + [CH]=NCCO | 88.2 |
| C-H | O=[N+]([O-])CC=N[CH]CO + [H] (hydrogen atom) | 85.9 |
| C-N | [N]=CC[N+](=O)[O-] + [CH2]CO | 79.0 |
| C-C | [CH2]N=CC[N+](=O)[O-] + [CH2]O | 76.0 |
| C-N | O=[N+][O-] + [CH2]C=NCCO | 47.1 |

### CC(C)(C)c1cccc(C(=O)OCBr)c1

| bond | radicals formed | bond dissociation enthalpy (kcal/mol) |
| --- | --- | --- |
| C-H | CC(C)(C)c1cc[c]c(C(=O)OCBr)c1 + [H] (hydrogen atom) | 114.1 |
| C-H | CC(C)(C)c1c[c]cc(C(=O)OCBr)c1 + [H] (hydrogen atom) | 112.8 |
| C-H | CC(C)(C)c1[c]c(C(=O)OCBr)ccc1 + [H] (hydrogen atom) | 112.4 |
| C-H | CC(C)(C)c1[c]ccc(C(=O)OCBr)c1 + [H] (hydrogen atom) | 111.5 |
| C-C | CC(C)(C)c1c[c]ccc1 + O=[C]OCBr | 109.1 |
| C-H | [CH2]C(C)(C)c1cccc(C(=O)OCBr)c1 + [H] (hydrogen atom) | 102.4 |
| C-C | C[C](C)C (tert-butyl radical) + O=C(OCBr)c1c[c]ccc1 | 99.2 |
| C-H | CC(C)(C)c1cccc(C(=O)O[CH]Br)c1 + [H] (hydrogen atom) | 99.1 |
| C-O | CC(C)(C)c1cccc([C]=O)c1 + [O]CBr | 96.8 |
| C-O | CC(C)(C)c1cccc(C([O])=O)c1 + [CH2]Br | 86.4 |
| C-C | [CH3] (methyl radical) + C[C](C)c1cccc(C(=O)OCBr)c1 | 76.1 |
| C-Br | [CH2]OC(=O)c1cccc(C(C)(C)C)c1 + [Br] (bromine atom) | 67.8 |

### Fc1ccc(C2C=CC2)cc1

| bond | radicals formed | bond dissociation enthalpy (kcal/mol) |
| --- | --- | --- |
| C-F | [F] (fluorine atom) + [c]1ccc(C2C=CC2)cc1 | 126.7 |
| C-H | Fc1[c]cc(C2C=CC2)cc1 + [H] (hydrogen atom) | 114.9 |
| C-H | Fc1c[c]c(C2C=CC2)cc1 + [H] (hydrogen atom) | 112.9 |
| C-H | Fc1ccc(C2C=[C]C2)cc1 + [H] (hydrogen atom) | 111.8 |
| C-H | Fc1ccc(C2[C]=CC2)cc1 + [H] (hydrogen atom) | 111.7 |
| C-C | Fc1cc[c]cc1 + [CH]1C=CC1 | 95.2 |
| C-H | Fc1ccc(C2[CH]C=C2)cc1 + [H] (hydrogen atom) | 90.8 |
| C-H | Fc1ccc([C]2C=CC2)cc1 + [H] (hydrogen atom) | 81.1 |

### O=C1CCC1Br

| bond | radicals formed | bond dissociation enthalpy (kcal/mol) |
| --- | --- | --- |
| C-H | O=C1C[CH]C1Br + [H] (hydrogen atom) | 98.8 |
| C-H | O=C1[CH]CC1Br + [H] (hydrogen atom) | 93.3 |
| C-H | O=C1CC[C]1Br + [H] (hydrogen atom) | 88.1 |
| C-Br | O=C1[CH]CC1 + [Br] (bromine atom) | 61.8 |

### Cc1ccc(CC(=O)CCCO)cc1

| bond | radicals formed | bond dissociation enthalpy (kcal/mol) |
| --- | --- | --- |
| C-H | Cc1c[c]c(CC(=O)CCCO)cc1 + [H] (hydrogen atom) | 113.3 |
| C-H | Cc1[c]cc(CC(=O)CCCO)cc1 + [H] (hydrogen atom) | 112.8 |
| O-H | Cc1ccc(CC(=O)CCC[O])cc1 + [H] (hydrogen atom) | 106.1 |
| C-C | [CH3] (methyl radical) + O=C(CCCO)Cc1cc[c]cc1 | 104.1 |
| C-H | Cc1ccc(CC(=O)C[CH]CO)cc1 + [H] (hydrogen atom) | 100.4 |
| C-C | Cc1cc[c]cc1 + [CH2]C(=O)CCCO | 99.5 |
| C-O | [CH2]CCC(=O)Cc1ccc(C)cc1 + [OH] (hydroxyl radical) | 96.7 |
| C-H | Cc1ccc(CC(=O)CC[CH]O)cc1 + [H] (hydrogen atom) | 94.2 |
| C-H | Cc1ccc(CC(=O)[CH]CCO)cc1 + [H] (hydrogen atom) | 92.9 |
| C-H | [CH2]c1ccc(CC(=O)CCCO)cc1 + [H] (hydrogen atom) | 89.8 |
| C-C | [CH2]CC(=O)Cc1ccc(C)cc1 + [CH2]O | 88.9 |
| C-C | Cc1ccc(C[C]=O)cc1 + [CH2]CCO | 87.2 |
| C-C | [CH2]C(=O)Cc1ccc(C)cc1 + [CH2]CO | 86.8 |
| C-H | Cc1ccc([CH]C(=O)CCCO)cc1 + [H] (hydrogen atom) | 84.4 |
| C-C | [CH2]c1ccc(C)cc1 + O=[C]CCCO | 73.4 |

### BrC=CCBr

| bond | radicals formed | bond dissociation enthalpy (kcal/mol) |
| --- | --- | --- |
| C-H | Br[C]=CCBr + [H] (hydrogen atom) | 109.1 |
| C-H | BrC=[C]CBr + [H] (hydrogen atom) | 108.7 |
| C-C | [CH]=CBr + [CH2]Br | 99.6 |
| C-H | Br[CH]C=CBr + [H] (hydrogen atom) | 85.1 |
| C-Br | [Br] (bromine atom) + [CH]=CCBr | 80.7 |
| C-Br | [CH2]C=CBr + [Br] (bromine atom) | 54.4 |

### CS(=O)(=O)CCCCF

| bond | radicals formed | bond dissociation enthalpy (kcal/mol) |
| --- | --- | --- |
| C-F | [CH2]CCCS(C)(=O)=O + [F] (fluorine atom) | 113.6 |
| C-H | [CH2]S(=O)(=O)CCCCF + [H] (hydrogen atom) | 104.7 |
| C-H | CS(=O)(=O)CC[CH]CF + [H] (hydrogen atom) | 99.9 |
| C-H | CS(=O)(=O)[CH]CCCF + [H] (hydrogen atom) | 99.9 |
| C-H | CS(=O)(=O)CCC[CH]F + [H] (hydrogen atom) | 99.7 |
| C-H | CS(=O)(=O)C[CH]CCF + [H] (hydrogen atom) | 97.7 |
| C-C | [CH2]S(C)(=O)=O + [CH2]CCF | 93.1 |
| C-C | [CH2]CCS(C)(=O)=O + [CH2]F | 92.6 |
| C-C | [CH2]CS(C)(=O)=O + [CH2]CF | 89.8 |
| C-S | C[S](=O)=O + [CH2]CCCF | 72.6 |
| C-S | [CH3] (methyl radical) + O=[S](=O)CCCCF | 71.6 |

### CC(=O)NC(=O)CC(=O)O

| bond | radicals formed | bond dissociation enthalpy (kcal/mol) |
| --- | --- | --- |
| N-H | CC(=O)[N]C(=O)CC(=O)O + [H] (hydrogen atom) | 114.2 |
| O-H | CC(=O)NC(=O)CC([O])=O + [H] (hydrogen atom) | 111.0 |
| C-O | CC(=O)NC(=O)C[C]=O + [OH] (hydroxyl radical) | 109.8 |
| C-N | CC([NH])=O + O=[C]CC(=O)O | 102.2 |
| C-N | C[C]=O (acetyl radical) + [NH]C(=O)CC(=O)O | 101.2 |
| C-H | [CH2]C(=O)NC(=O)CC(=O)O + [H] (hydrogen atom) | 97.7 |
| C-H | CC(=O)NC(=O)[CH]C(=O)O + [H] (hydrogen atom) | 94.3 |
| C-C | [CH3] (methyl radical) + O=[C]NC(=O)CC(=O)O | 90.2 |
| C-C | [CH2]C(=O)NC(C)=O + O=[C]O | 87.8 |
| C-C | CC(=O)N[C]=O + [CH2]C(=O)O | 82.4 |